## Electron affinities of radicals, computed (gas phase, 298.15 K, ±0.5 kcal/mol)

radical: anion | electron affinity (kcal/mol)
- [NH]c1ncncn1: [NH-]c1ncncn1 | 72.1
- [NH]CC(CN)C1CC1: [NH-]CC(CN)C1CC1 | 22.6
- NCC1CCCC1O[O]: NCC1CCCC1O[O-] | 36.8
- CO[C](C(=O)O)C(=O)O: CO[C-](C(=O)O)C(=O)O | 64.7
- COC(C([O])=O)C(=O)O: COC(C(=O)[O-])C(=O)O | 107.9
- O=[N+]([O-])CCCCC[S]: O=[N+]([O-])CCCCC[S-] | 55.6